**Calculated heats of reaction (isolated molecules, 298.15 K, from a machine-learned potential, ±0.7 kcal/mol)**

| reaction | type | heat of reaction (kcal/mol) |
| --- | --- | --- |
| CP(C)CC(N)(C#N)[N+](=O)[O-] + 3 [H][H] (hydrogen) → CP(C)CC(N)(N)C#N + 2 O (water) | reduction of the nitro group with hydrogen | -108.9 |
| CN(C)CCC#N + ClCl (chlorine) → CN(CCl)CCC#N + Cl (hydrogen chloride) | chlorination of a saturated carbon | -33.9 |
| C=Cc1ccc2c(N(C)C)c[nH]c2c1 + Br (hydrogen bromide) → CN(C)c1c[nH]c2cc(CCBr)ccc12 | addition of hydrogen bromide to the C=C bond | -15.1 |
| CS(=O)(=O)c1cncc(F)c1 + ClCl (chlorine) → CS(=O)(=O)c1cc(F)cnc1Cl + Cl (hydrogen chloride) | chlorination of the aromatic ring | -26.8 |